Electron affinities of radicals, computed (isolated molecules, 298.15 K, machine-learned potential, ±0.5 kcal/mol)

radical            anion               electron affinity (kcal/mol)
N[C](N)C(=O)OCBr   N[C-](N)C(=O)OCBr   27.7
CCCOC(=O)[C](O)F   CCCOC(=O)[C-](O)F   28.9
[NH]C(N)C(=O)OCBr  [NH-]C(N)C(=O)OCBr  40.5
Cc1c[nH]c([S])n1   Cc1c[nH]c([S-])n1   53.3
NCC(C[O])CCCl      NCC(C[O-])CCCl      55.1
COC(=N)[CH]C=O     COC(=N)[CH-]C=O     60.6
CCNC(=O)[N]CSC     CCNC(=O)[N-]CSC     61.2
CC[N]C(=O)NCSC     CC[N-]C(=O)NCSC     61.5
CCCOC(=O)C([O])F   CCCOC(=O)C([O-])F   75.1